Molecules relaxed and distorted: computed positions (Å); atoms in the order of the SMILES, hydrogens last

## [N-]=[N+]=NC(=O)CS

Relaxed:
| atom | x (Å) | y (Å) | z (Å) |
| --- | --- | --- | --- |
| N1 | -3.145 | -1.084 | -0.846 |
| N2 | -2.049 | -0.845 | -0.875 |
| N3 | -0.817 | -0.649 | -0.991 |
| C4 | -0.349 | 0.306 | -0.051 |
| O5 | -1.054 | 0.891 | 0.732 |
| C6 | 1.141 | 0.474 | -0.128 |
| S7 | 1.945 | -0.673 | 1.028 |
| H8 | 1.510 | 0.212 | -1.115 |
| H9 | 1.402 | 1.499 | 0.115 |
| H10 | 1.416 | -0.132 | 2.131 |

587.3 kJ/mol higher:
| atom | x (Å) | y (Å) | z (Å) |
| --- | --- | --- | --- |
| N1 | -3.011 | -1.172 | -0.917 |
| N2 | -2.139 | -0.878 | -0.850 |
| N3 | -0.732 | -0.878 | -0.894 |
| C4 | -0.360 | 0.348 | -0.203 |
| O5 | -1.178 | 0.901 | 0.771 |
| C6 | 1.047 | 0.421 | -0.051 |
| S7 | 1.925 | -0.697 | 0.936 |
| H8 | 1.621 | 0.134 | -1.113 |
| H9 | 1.361 | 1.520 | 0.128 |
| H10 | 1.485 | -0.093 | 2.072 |

## O=CCCCC1CCC1

Relaxed:
| atom | x (Å) | y (Å) | z (Å) |
| --- | --- | --- | --- |
| O1 | -0.330 | 2.493 | -1.870 |
| C2 | -0.343 | 1.726 | -2.803 |
| C3 | 0.236 | 0.338 | -2.776 |
| C4 | 0.710 | -0.113 | -1.404 |
| C5 | -0.440 | -0.423 | -0.453 |
| C6 | 0.048 | -0.806 | 0.926 |
| C7 | -0.982 | -0.970 | 2.067 |
| C8 | 0.040 | -0.318 | 3.024 |
| C9 | 0.750 | 0.272 | 1.786 |
| H10 | -0.787 | 2.033 | -3.767 |
| H11 | -0.518 | -0.343 | -3.185 |
| H12 | 1.052 | 0.338 | -3.506 |
| H13 | 1.335 | 0.669 | -0.970 |
| H14 | 1.336 | -1.000 | -1.515 |
| H15 | -1.049 | -1.233 | -0.869 |
| H16 | -1.086 | 0.454 | -0.367 |
| H17 | 0.679 | -1.698 | 0.871 |
| H18 | -1.839 | -0.315 | 1.902 |
| H19 | -1.339 | -1.971 | 2.298 |
| H20 | -0.334 | 0.374 | 3.774 |
| H21 | 0.658 | -1.071 | 3.511 |
| H22 | 0.363 | 1.262 | 1.540 |
| H23 | 1.837 | 0.304 | 1.784 |

40.7 kJ/mol higher:
| atom | x (Å) | y (Å) | z (Å) |
| --- | --- | --- | --- |
| O1 | -0.354 | 2.514 | -1.843 |
| C2 | -0.337 | 1.695 | -2.812 |
| C3 | 0.269 | 0.291 | -2.796 |
| C4 | 0.724 | -0.121 | -1.385 |
| C5 | -0.422 | -0.417 | -0.449 |
| C6 | 0.046 | -0.803 | 0.918 |
| C7 | -0.992 | -0.978 | 2.050 |
| C8 | 0.074 | -0.292 | 3.029 |
| C9 | 0.761 | 0.249 | 1.784 |
| H10 | -0.783 | 2.059 | -3.739 |
| H11 | -0.528 | -0.391 | -3.198 |
| H12 | 1.084 | 0.329 | -3.514 |
| H13 | 1.327 | 0.635 | -0.991 |
| H14 | 1.355 | -1.007 | -1.551 |
| H15 | -1.071 | -1.253 | -0.864 |
| H16 | -1.084 | 0.433 | -0.344 |
| H17 | 0.683 | -1.703 | 0.894 |
| H18 | -1.823 | -0.287 | 1.846 |
| H19 | -1.341 | -1.982 | 2.293 |
| H20 | -0.329 | 0.354 | 3.766 |
| H21 | 0.629 | -1.059 | 3.502 |
| H22 | 0.343 | 1.270 | 1.566 |
| H23 | 1.870 | 0.271 | 1.764 |